Torsional profiles of COc1ccc(Br)s1 (calculated, gas phase, the rest relaxed at each angle, atoms numbered as in the SMILES, hydrogens last, ±0.4 kJ/mol)

C1-O2-C3-C4 angle (degrees)	energy (kJ/mol)
0	0.0
15	1.2
30	4.0
45	7.2
60	8.8
75	8.7
90	8.0
105	7.4
120	6.9
135	6.0
150	5.0
165	4.0
180	3.7
195	4.0
210	5.0
225	6.0
240	6.9
255	7.4
270	8.0
285	8.7
300	8.8
315	7.2
330	4.0
345	1.2